# Proton affinities, calculated (isolated molecules, 298.15 K, ±2 kJ/mol)

## CSc1oc(OC(C)=O)cc1N(C)C

ion formed: atom; proton affinity (kJ/mol)
CSc1oc(OC(C)=O)cc1[NH+](C)C: N; 959
C[SH+]c1oc(OC(C)=O)cc1N(C)C: S; 876
CSc1oc(OC(C)=[OH+])cc1N(C)C: O; 840

## COC(C)C#N

COC(C)C#[NH+]: N; 784
C[OH+]C(C)C#N: O; 749

## Fc1cc(S)n[nH]1

Fc1cc(S)[nH+][nH]1: N; 872
Fc1cc([SH2+])n[nH]1: S; 768

## NC(=O)c1cccc(C(=O)CC=O)c1

NC(=[OH+])c1cccc(C(=O)CC=O)c1: O; 889
NC(=O)c1cccc(C(=[OH+])CC=O)c1: O; 873